# Computed conformers (gas phase, atoms numbered as in the SMILES, hydrogens last, ±0.4 kJ/mol)

## COC(CC1CC1)(OC)C(=O)O

conformer	shape	ΔE (kJ/mol)
1	C1-O2-C3-C4 -176°; O2-C3-C4-C5 69°; C3-C4-C5-C6 91°; O2-C3-O8-C9 61°; O2-C3-C10-O11 -32°; hydrogen bond O12-H···O8 1.91 Å	0.0
2	C1-O2-C3-C4 60°; O2-C3-C4-C5 174°; C3-C4-C5-C6 155°; O2-C3-O8-C9 -62°; O2-C3-C10-O11 162°; hydrogen bond O12-H···O2 1.87 Å	1.4
3	C1-O2-C3-C4 72°; O2-C3-C4-C5 -74°; C3-C4-C5-C6 103°; O2-C3-O8-C9 -63°; O2-C3-C10-O11 179°; hydrogen bond O12-H···O2 1.83 Å	5.6
4	C1-O2-C3-C4 -46°; O2-C3-C4-C5 -173°; C3-C4-C5-C6 -155°; O2-C3-O8-C9 -40°; O2-C3-C10-O11 -48°; hydrogen bond O12-H···O8 1.98 Å	11.4
5	C1-O2-C3-C4 174°; O2-C3-C4-C5 70°; C3-C4-C5-C6 -152°; O2-C3-O8-C9 65°; O2-C3-C10-O11 169°	12.6

## C=CC(=C)S

conformer	shape	ΔE (kJ/mol)
1	C1-C2-C3-C4 179°; C2-C3-S5-H11 180°	0.0
2	C1-C2-C3-C4 -43°; C2-C3-S5-H11 -36°	7.9
3	C1-C2-C3-C4 38°; C2-C3-S5-H11 -172°	10.7